# Bond strengths (calculated, isolated molecules, 298.15 K, ±0.6 kcal/mol)

## CC(=O)Nc1cncc(C(C)C)c1

bond: radicals formed, bond dissociation enthalpy (kcal/mol)
- C-C: C[CH]c1cncc(NC(C)=O)c1 + [CH3] (methyl radical), 77.5
- C-N: C[C]=O (acetyl radical) + CC(C)c1cncc([NH])c1, 83.7
- C-H: C[C](C)c1cncc(NC(C)=O)c1 + [H] (hydrogen atom), 87.1
- C-C: [CH3] (methyl radical) + CC(C)c1cncc(N[C]=O)c1, 88.3
- N-H: CC(=O)[N]c1cncc(C(C)C)c1 + [H] (hydrogen atom), 97.0
- C-H: [CH2]C(=O)Nc1cncc(C(C)C)c1 + [H] (hydrogen atom), 99.7
- C-C: CC(=O)Nc1c[c]cnc1 + C[CH]C (isopropyl radical), 101.8
- C-H: [CH2]C(C)c1cncc(NC(C)=O)c1 + [H] (hydrogen atom), 102.0
- C-H: CC(=O)Nc1[c]ncc(C(C)C)c1 + [H] (hydrogen atom), 105.8
- C-H: CC(=O)Nc1cn[c]c(C(C)C)c1 + [H] (hydrogen atom), 107.8
- C-N: CC([NH])=O + CC(C)c1c[c]cnc1, 110.2
- C-H: CC(=O)Nc1[c]c(C(C)C)cnc1 + [H] (hydrogen atom), 112.2

## CC(=O)Nc1cncc(C(F)(F)F)c1

- C-N: C[C]=O (acetyl radical) + [NH]c1cncc(C(F)(F)F)c1, 84.4
- C-C: [CH3] (methyl radical) + O=[C]Nc1cncc(C(F)(F)F)c1, 89.2
- C-H: [CH2]C(=O)Nc1cncc(C(F)(F)F)c1 + [H] (hydrogen atom), 98.1
- N-H: CC(=O)[N]c1cncc(C(F)(F)F)c1 + [H] (hydrogen atom), 98.4
- C-H: CC(=O)Nc1[c]ncc(C(F)(F)F)c1 + [H] (hydrogen atom), 106.1
- C-C: CC(=O)Nc1c[c]cnc1 + F[C](F)F, 109.3
- C-H: CC(=O)Nc1cn[c]c(C(F)(F)F)c1 + [H] (hydrogen atom), 109.3
- C-N: CC([NH])=O + FC(F)(F)c1c[c]cnc1, 110.5
- C-H: CC(=O)Nc1[c]c(C(F)(F)F)cnc1 + [H] (hydrogen atom), 114.1
- C-F: CC(=O)Nc1cncc([C](F)F)c1 + [F] (fluorine atom), 118.8

## CC(=O)Nc1cncc(C(N)=O)c1

- C-N: C[C]=O (acetyl radical) + [NH]c1cncc(C(N)=O)c1, 84.4
- C-C: [CH3] (methyl radical) + NC(=O)c1cncc(N[C]=O)c1, 89.2
- N-H: CC(=O)[N]c1cncc(C(N)=O)c1 + [H] (hydrogen atom), 97.7
- C-H: [CH2]C(=O)Nc1cncc(C(N)=O)c1 + [H] (hydrogen atom), 98.0
- C-N: CC(=O)Nc1cncc([C]=O)c1 + [NH2] (amino radical), 99.3
- C-C: CC(=O)Nc1c[c]cnc1 + N[C]=O, 100.5
- C-H: CC(=O)Nc1cn[c]c(C(N)=O)c1 + [H] (hydrogen atom), 105.7
- C-H: CC(=O)Nc1[c]ncc(C(N)=O)c1 + [H] (hydrogen atom), 106.0
- C-H: CC(=O)Nc1[c]c(C(N)=O)cnc1 + [H] (hydrogen atom), 110.1
- C-N: CC([NH])=O + NC(=O)c1c[c]cnc1, 110.3
- N-H: CC(=O)Nc1cncc(C([NH])=O)c1 + [H] (hydrogen atom), 111.8